Proton affinities (computed, isolated molecules, 298.15 K, ±0.02 eV)

N#CCOc1cccc(-c2ccccc2)c1:

ion formed	atom	proton affinity (eV)
[NH+]#CCOc1cccc(-c2ccccc2)c1	N	8.085
N#CC[OH+]c1cccc(-c2ccccc2)c1	O	7.712

NCOC(=O)c1ccnc(S)n1:

ion formed	atom	proton affinity (eV)
NCOC(=O)c1ccnc(S)[nH+]1	N	9.505
NCOC(=O)c1cc[nH+]c(S)n1	N	9.245
[NH3+]COC(=O)c1ccnc(S)n1	N	9.114
NCOC(=O)c1ccnc([SH2+])n1	S	7.931

CS(=O)C(Cl)CB(O)O:

ion formed	atom	proton affinity (eV)
CS(=[OH+])C(Cl)CB(O)O	O	9.162

CC(=O)NCC(CO)C(F)F:

ion formed	atom	proton affinity (eV)
CC(=[OH+])NCC(CO)C(F)F	O	9.316

CN=C(CCC(=O)O)OC:

ion formed	atom	proton affinity (eV)
C[NH+]=C(CCC(=O)O)OC	N	10.159
CN=C(CCC(=O)O)[OH+]C	O	9.011

CC(C)c1ccc2ccc(C(F)(F)F)nc2c1:

ion formed	atom	proton affinity (eV)
CC(C)c1ccc2ccc(C(F)(F)F)[nH+]c2c1	N	9.633

C=CC1CC(S(C)(=O)=O)CCC1C=O:

ion formed	atom	proton affinity (eV)
C=CC1CC(S(C)(=O)=[OH+])CCC1C=O	O	8.555

CC(C)(C)CC(O)CF:

ion formed	atom	proton affinity (eV)
CC(C)(C)CC([OH2+])CF	O	8.330

CC(=O)ON1CC(C)CC1=O:

ion formed	atom	proton affinity (eV)
CC(=O)ON1CC(C)CC1=[OH+]	O	9.254
CC(=O)[OH+]N1CC(C)CC1=O	O	7.932

C=CC=C(C(=C)C)C(=O)CN:

ion formed	atom	proton affinity (eV)
C=CC=C(C(=C)C)C(=O)C[NH3+]	N	9.758
C=CC=C(C(=C)C)C(=[OH+])CN	O	9.611

CS(=O)(=O)C(Cc1ccccc1)c1ccccc1:

ion formed	atom	proton affinity (eV)
CS(=O)(=[OH+])C(Cc1ccccc1)c1ccccc1	O	8.969